Computed bond dissociation enthalpies (isolated molecules, 298.15 K, some bonds left out, from a machine-learned potential, ±2 kJ/mol)

**C=CC=C(C(=O)CC#N)c1ccc(N)cc1**

{"bond": "C-C", "radicals_formed": "vinyl radical, [CH]=C + [CH]=C(C(=O)CC#N)c1ccc(N)cc1", "bond_dissociation_enthalpy_kj_per_mol": 492}
{"bond": "C-C", "radicals_formed": "C=CC=[C]C(=O)CC#N + Nc1cc[c]cc1", "bond_dissociation_enthalpy_kj_per_mol": 486}
{"bond": "C-H", "radicals_formed": "C=CC=C(C(=O)CC#N)c1c[c]c(N)cc1 + hydrogen atom, [H]", "bond_dissociation_enthalpy_kj_per_mol": 475}
{"bond": "C-C", "radicals_formed": "[CH2]C(=O)C(=CC=C)c1ccc(N)cc1 + [C]#N", "bond_dissociation_enthalpy_kj_per_mol": 472}
{"bond": "C-H", "radicals_formed": "C=CC=C(C(=O)CC#N)c1[c]cc(N)cc1 + hydrogen atom, [H]", "bond_dissociation_enthalpy_kj_per_mol": 470}
{"bond": "C-H", "radicals_formed": "[CH]=CC=C(C(=O)CC#N)c1ccc(N)cc1 + hydrogen atom, [H]", "bond_dissociation_enthalpy_kj_per_mol": 468}
{"bond": "C-N", "radicals_formed": "C=CC=C(C(=O)CC#N)c1cc[c]cc1 + amino radical, [NH2]", "bond_dissociation_enthalpy_kj_per_mol": 441}
{"bond": "C-H", "radicals_formed": "C=C[C]=C(C(=O)CC#N)c1ccc(N)cc1 + hydrogen atom, [H]", "bond_dissociation_enthalpy_kj_per_mol": 436}
{"bond": "C-H", "radicals_formed": "C=[C]C=C(C(=O)CC#N)c1ccc(N)cc1 + hydrogen atom, [H]", "bond_dissociation_enthalpy_kj_per_mol": 397}
{"bond": "N-H", "radicals_formed": "C=CC=C(C(=O)CC#N)c1ccc([NH])cc1 + hydrogen atom, [H]", "bond_dissociation_enthalpy_kj_per_mol": 383}
{"bond": "C-C", "radicals_formed": "C=CC=[C]c1ccc(N)cc1 + N#CC[C]=O", "bond_dissociation_enthalpy_kj_per_mol": 381}
{"bond": "C-H", "radicals_formed": "C=CC=C(C(=O)[CH]C#N)c1ccc(N)cc1 + hydrogen atom, [H]", "bond_dissociation_enthalpy_kj_per_mol": 375}
{"bond": "C-C", "radicals_formed": "C=CC=C([C]=O)c1ccc(N)cc1 + [CH2]C#N", "bond_dissociation_enthalpy_kj_per_mol": 308}

**CBC(N)=O**

{"bond": "N-H", "radicals_formed": "CBC([NH])=O + hydrogen atom, [H]", "bond_dissociation_enthalpy_kj_per_mol": 472}
{"bond": "B-H", "radicals_formed": "C[B]C(N)=O + hydrogen atom, [H]", "bond_dissociation_enthalpy_kj_per_mol": 426}
{"bond": "C-H", "radicals_formed": "[CH2]BC(N)=O + hydrogen atom, [H]", "bond_dissociation_enthalpy_kj_per_mol": 398}
{"bond": "C-B", "radicals_formed": "[BH]C + N[C]=O", "bond_dissociation_enthalpy_kj_per_mol": 395}
{"bond": "C-N", "radicals_formed": "CB[C]=O + amino radical, [NH2]", "bond_dissociation_enthalpy_kj_per_mol": 295}

**C=CC(Br)OCC=Cc1ccccc1**

{"bond": "C-C", "radicals_formed": "[CH]=CCOC(Br)C=C + phenyl radical, [c]1ccccc1", "bond_dissociation_enthalpy_kj_per_mol": 492}
{"bond": "C-H", "radicals_formed": "C=CC(Br)OCC=Cc1cc[c]cc1 + hydrogen atom, [H]", "bond_dissociation_enthalpy_kj_per_mol": 473}
{"bond": "C-H", "radicals_formed": "C=CC(Br)OCC=Cc1c[c]ccc1 + hydrogen atom, [H]", "bond_dissociation_enthalpy_kj_per_mol": 472}
{"bond": "C-H", "radicals_formed": "C=CC(Br)OCC=Cc1[c]cccc1 + hydrogen atom, [H]", "bond_dissociation_enthalpy_kj_per_mol": 469}
{"bond": "C-H", "radicals_formed": "[CH]=CC(Br)OCC=Cc1ccccc1 + hydrogen atom, [H]", "bond_dissociation_enthalpy_kj_per_mol": 468}
{"bond": "C-H", "radicals_formed": "C=[C]C(Br)OCC=Cc1ccccc1 + hydrogen atom, [H]", "bond_dissociation_enthalpy_kj_per_mol": 460}
{"bond": "C-H", "radicals_formed": "C=CC(Br)OC[C]=Cc1ccccc1 + hydrogen atom, [H]", "bond_dissociation_enthalpy_kj_per_mol": 458}
{"bond": "C-H", "radicals_formed": "C=CC(Br)OCC=[C]c1ccccc1 + hydrogen atom, [H]", "bond_dissociation_enthalpy_kj_per_mol": 435}
{"bond": "C-C", "radicals_formed": "[CH2]OC(Br)C=C + [CH]=Cc1ccccc1", "bond_dissociation_enthalpy_kj_per_mol": 421}
{"bond": "C-C", "radicals_formed": "vinyl radical, [CH]=C + Br[CH]OCC=Cc1ccccc1", "bond_dissociation_enthalpy_kj_per_mol": 416}
{"bond": "C-H", "radicals_formed": "C=C[C](Br)OCC=Cc1ccccc1 + hydrogen atom, [H]", "bond_dissociation_enthalpy_kj_per_mol": 359}
{"bond": "C-H", "radicals_formed": "C=CC(Br)O[CH]C=Cc1ccccc1 + hydrogen atom, [H]", "bond_dissociation_enthalpy_kj_per_mol": 332}
{"bond": "C-O", "radicals_formed": "C=C[CH]Br + [O]CC=Cc1ccccc1", "bond_dissociation_enthalpy_kj_per_mol": 317}
{"bond": "C-O", "radicals_formed": "C=CC([O])Br + [CH2]C=Cc1ccccc1", "bond_dissociation_enthalpy_kj_per_mol": 291}
{"bond": "C-Br", "radicals_formed": "C=C[CH]OCC=Cc1ccccc1 + bromine atom, [Br]", "bond_dissociation_enthalpy_kj_per_mol": 235}

**CCCCC(Br)SC**

{"bond": "C-H", "radicals_formed": "[CH2]CCCC(Br)SC + hydrogen atom, [H]", "bond_dissociation_enthalpy_kj_per_mol": 425}
{"bond": "C-H", "radicals_formed": "CC[CH]CC(Br)SC + hydrogen atom, [H]", "bond_dissociation_enthalpy_kj_per_mol": 415}
{"bond": "C-H", "radicals_formed": "C[CH]CCC(Br)SC + hydrogen atom, [H]", "bond_dissociation_enthalpy_kj_per_mol": 411}
{"bond": "C-H", "radicals_formed": "CCC[CH]C(Br)SC + hydrogen atom, [H]", "bond_dissociation_enthalpy_kj_per_mol": 403}
{"bond": "C-H", "radicals_formed": "[CH2]SC(Br)CCCC + hydrogen atom, [H]", "bond_dissociation_enthalpy_kj_per_mol": 399}
{"bond": "C-H", "radicals_formed": "CCCC[C](Br)SC + hydrogen atom, [H]", "bond_dissociation_enthalpy_kj_per_mol": 385}
{"bond": "C-C", "radicals_formed": "methyl radical, [CH3] + [CH2]CCC(Br)SC", "bond_dissociation_enthalpy_kj_per_mol": 375}
{"bond": "C-C", "radicals_formed": "ethyl radical, [CH2]C + [CH2]CC(Br)SC", "bond_dissociation_enthalpy_kj_per_mol": 372}
{"bond": "C-C", "radicals_formed": "[CH2]CC + [CH2]C(Br)SC", "bond_dissociation_enthalpy_kj_per_mol": 367}
{"bond": "C-C", "radicals_formed": "[CH2]CCC + CS[CH]Br", "bond_dissociation_enthalpy_kj_per_mol": 350}
{"bond": "C-S", "radicals_formed": "CCCCC([S])Br + methyl radical, [CH3]", "bond_dissociation_enthalpy_kj_per_mol": 316}
{"bond": "C-S", "radicals_formed": "CCCC[CH]Br + C[S]", "bond_dissociation_enthalpy_kj_per_mol": 301}
{"bond": "C-Br", "radicals_formed": "CCCC[CH]SC + bromine atom, [Br]", "bond_dissociation_enthalpy_kj_per_mol": 270}